## Conformers, computed (isolated molecules, atoms numbered as in the SMILES, hydrogens last, ±0.1 kcal/mol)

### CN(C)C[C@]12C[C@H](NC(=O)c3ncccn3)[C@]1(C)CCN2C#N

{"conformer": "1", "shape": "C1-N2-C4-C5 -64°; N2-C4-C5-C6 -41°; C6-C7-N8-C9 -171°; C7-N8-C9-O10 -2°; N8-C9-C11-N12 -7°", "relative_energy_kcal_per_mol": 0.00}
{"conformer": "2", "shape": "C1-N2-C4-C5 68°; N2-C4-C5-C6 -105°; C6-C7-N8-C9 -164°; C7-N8-C9-O10 4°; N8-C9-C11-N12 -176°", "relative_energy_kcal_per_mol": 3.31}
{"conformer": "3", "shape": "C1-N2-C4-C5 67°; N2-C4-C5-C6 -104°; C6-C7-N8-C9 80°; C7-N8-C9-O10 -2°; N8-C9-C11-N12 -177°", "relative_energy_kcal_per_mol": 4.00}
{"conformer": "4", "shape": "C1-N2-C4-C5 -117°; N2-C4-C5-C6 38°; C6-C7-N8-C9 156°; C7-N8-C9-O10 0°; N8-C9-C11-N12 180°; hydrogen bond N8-H···N2 1.94 Å", "relative_energy_kcal_per_mol": 4.01}

### COC(=O)[C@]1(S(N)(=O)=O)CCCCC[C@H]2NCNC[C@@H]21

{"conformer": "1", "shape": "C1-O2-C3-O4 -2°; O2-C3-C5-S6 173°; C3-C5-S6-N7 51°; C5-S6-N7-H24 -84°; C14 on C15 equatorial; C5 on C20 equatorial", "relative_energy_kcal_per_mol": 0.00}
{"conformer": "2", "shape": "C1-O2-C3-O4 -2°; O2-C3-C5-S6 -156°; C3-C5-S6-N7 -68°; C5-S6-N7-H24 -149°", "relative_energy_kcal_per_mol": 2.25}
{"conformer": "3", "shape": "C1-O2-C3-O4 1°; O2-C3-C5-S6 39°; C3-C5-S6-N7 38°; C5-S6-N7-H24 123°", "relative_energy_kcal_per_mol": 2.38}
{"conformer": "4", "shape": "C1-O2-C3-O4 4°; O2-C3-C5-S6 -38°; C3-C5-S6-N7 -46°; C5-S6-N7-H24 -126°", "relative_energy_kcal_per_mol": 2.54}
{"conformer": "5", "shape": "C1-O2-C3-O4 -6°; O2-C3-C5-S6 174°; C3-C5-S6-N7 -54°; C5-S6-N7-H24 -142°", "relative_energy_kcal_per_mol": 2.55}